Tautomers (computed, isolated molecules, 298.15 K, ±3 kJ/mol):

| tautomer A | tautomer B | ΔH (A to B) (kJ/mol) | ΔG (A to B) (kJ/mol) | B at equilibrium (%) |
| --- | --- | --- | --- | --- |
| CCc1cccc(N=C(O)CC(=O)O)c1 | CCc1cccc(NC(=O)CC(=O)O)c1 | -49 | -50 | >99 |
| CCc1cccc(NC(O)=CC(=O)O)c1 | CCc1cccc(NC(=O)CC(=O)O)c1 | -31 | -35 | >99 |
| CCc1cccc(N=C(O)C=C(O)O)c1 | CCc1cccc(NC(=O)CC(=O)O)c1 | -86 | -90 | >99 |
| CCc1cccc(NC(=O)C=C(O)O)c1 | CCc1cccc(NC(=O)CC(=O)O)c1 | -38 | -42 | >99 |
| CCc1cccc(NC(O)=CC(C)(C)C)c1 | CCc1cccc(NC(=O)CC(C)(C)C)c1 | -106 | -105 | >99 |
| CCc1cccc(N=C(O)CC(C)(C)C)c1 | CCc1cccc(NC(=O)CC(C)(C)C)c1 | -44 | -45 | >99 |
| CCc1cccc(N=C(O)CC(F)(F)F)c1 | CCc1cccc(NC(=O)CC(F)(F)F)c1 | -45 | -46 | >99 |
| CCc1cccc(NC(O)=CC(F)(F)F)c1 | CCc1cccc(NC(=O)CC(F)(F)F)c1 | -83 | -83 | >99 |
| CCc1cccc(NC(O)=CF)c1 | CCc1cccc(NC(=O)CF)c1 | -116 | -115 | >99 |
| CCc1cccc(N=C(O)CF)c1 | CCc1cccc(NC(=O)CF)c1 | -63 | -62 | >99 |
| CCc1cccc(N=C(O)CN)c1 | CCc1cccc(NC(=O)CN)c1 | -55 | -52 | >99 |
| CCc1cccc(NC(O)C=N)c1 | CCc1cccc(NC(=O)CN)c1 | -93 | -93 | >99 |
| CCc1cccc(NC(O)=CN)c1 | CCc1cccc(NC(=O)CN)c1 | -100 | -99 | >99 |
| C=C(O)NCC(=O)Nc1cccc(CC)c1 | CCc1cccc(NC(=O)CNC(C)=O)c1 | -104 | -106 | >99 |
| C=C(O)NC=C(O)Nc1cccc(CC)c1 | CCc1cccc(NC(=O)CNC(C)=O)c1 | -206 | -205 | >99 |
| CCc1cccc(N=C(O)CN=C(C)O)c1 | CCc1cccc(NC(=O)CNC(C)=O)c1 | -106 | -109 | >99 |
| CCc1cccc(N=C(O)CNC(C)=O)c1 | CCc1cccc(NC(=O)CNC(C)=O)c1 | -52 | -53 | >99 |
| CCc1cccc(N=C(O)COC(C)=O)c1 | CCc1cccc(NC(=O)COC(C)=O)c1 | -51 | -50 | >99 |
| C=C(O)OCC(=O)Nc1cccc(CC)c1 | CCc1cccc(NC(=O)COC(C)=O)c1 | -107 | -108 | >99 |
| CCc1cccc(NC(O)=COC(C)=O)c1 | CCc1cccc(NC(=O)COC(C)=O)c1 | -104 | -102 | >99 |
| C=C(O)OCC(O)=Nc1cccc(CC)c1 | CCc1cccc(NC(=O)COC(C)=O)c1 | -160 | -164 | >99 |
| CCc1cccc(NC(O)=COC)c1 | CCc1cccc(NC(=O)COC)c1 | -107 | -108 | >99 |
| CCc1cccc(N=C(O)COC)c1 | CCc1cccc(NC(=O)COC)c1 | -63 | -62 | >99 |
| CCc1cccc(N=C(O)CS(C)(=O)=O)c1 | CCc1cccc(NC(=O)CS(C)(=O)=O)c1 | -55 | -55 | >99 |
| CCc1cccc(NC(O)=CS(C)(=O)=O)c1 | CCc1cccc(NC(=O)CS(C)(=O)=O)c1 | -60 | -61 | >99 |
| CCc1cccc(NC(O)C=S)c1 | CCc1cccc(NC(=O)CS)c1 | -117 | -118 | >99 |
| CCc1cccc(N=C(O)CS)c1 | CCc1cccc(NC(=O)CS)c1 | -53 | -52 | >99 |
| CCc1cccc(NC(O)=CS)c1 | CCc1cccc(NC(=O)CS)c1 | -81 | -82 | >99 |
| CCc1cccc(NC(O)=CSC)c1 | CCc1cccc(NC(=O)CSC)c1 | -87 | -87 | >99 |
| CCc1cccc(N=C(O)CSC)c1 | CCc1cccc(NC(=O)CSC)c1 | -55 | -54 | >99 |
| CCc1cccc(N=C(O)C=[N+]([O-])O)c1 | CCc1cccc(NC(=O)C[N+](=O)[O-])c1 | -73 | -77 | >99 |
| CCc1cccc(N=C(O)C[N+](=O)[O-])c1 | CCc1cccc(NC(=O)C[N+](=O)[O-])c1 | -50 | -51 | >99 |
| CCc1cccc(NC(O)=C[N+](=O)[O-])c1 | CCc1cccc(NC(=O)C[N+](=O)[O-])c1 | -37 | -40 | >99 |
| CCc1cccc(NC(O)=C=[N+]([O-])O)c1 | CCc1cccc(NC(=O)C[N+](=O)[O-])c1 | -225 | -224 | >99 |